# Enthalpies of homolysis, computed (gas phase, 298.15 K, ±0.5 kcal/mol)

## FC(F)C1CCNS1

bond: radicals formed; enthalpy of homolysis (kcal/mol)
N-H: FC(F)C1CC[N]S1 + [H] (hydrogen atom); 80.6
C-C: F[CH]F + [CH]1CCNS1; 87.3
C-H: FC(F)[C]1CCNS1 + [H] (hydrogen atom); 93.6
C-H: FC(F)C1C[CH]NS1 + [H] (hydrogen atom); 96.0
C-H: FC(F)C1[CH]CNS1 + [H] (hydrogen atom); 98.7
C-H: F[C](F)C1CCNS1 + [H] (hydrogen atom); 101.5
C-F: [F] (fluorine atom) + F[CH]C1CCNS1; 120.9

## CN=C(C[SiH3])OC

C-O: CN=C([O])C[SiH3] + [CH3] (methyl radical); 71.4
C-N: [CH3] (methyl radical) + COC(=[N])C[SiH3]; 79.6
C-Si: [CH2]C(=NC)OC + [SiH3]; 80.9
C-H: [CH2]N=C(C[SiH3])OC + [H] (hydrogen atom); 89.3
Si-H: CN=C(C[SiH2])OC + [H] (hydrogen atom); 92.4
C-C: CN=[C]OC + [CH2][SiH3]; 92.5
C-H: CN=C([CH][SiH3])OC + [H] (hydrogen atom); 92.9
C-O: CN=[C]C[SiH3] + C[O] (methoxy radical); 95.5
C-H: [CH2]OC(C[SiH3])=NC + [H] (hydrogen atom); 98.9

## CS(=O)(=O)C1CCC([N+](=O)[O-])C1

C-N: CS(=O)(=O)C1C[CH]CC1 + O=[N+][O-]; 61.8
C-S: C[S](=O)=O + O=[N+]([O-])C1C[CH]CC1; 71.2
C-S: [CH3] (methyl radical) + O=[N+]([O-])C1CCC([S](=O)=O)C1; 72.2
C-H: CS(=O)(=O)C1CC[C]([N+](=O)[O-])C1 + [H] (hydrogen atom); 94.5
C-H: CS(=O)(=O)[C]1CCC([N+](=O)[O-])C1 + [H] (hydrogen atom); 97.2
C-H: CS(=O)(=O)C1[CH]C([N+](=O)[O-])CC1 + [H] (hydrogen atom); 98.1
C-H: CS(=O)(=O)C1[CH]CC([N+](=O)[O-])C1 + [H] (hydrogen atom); 98.1
C-H: CS(=O)(=O)C1C[CH]C([N+](=O)[O-])C1 + [H] (hydrogen atom); 98.3
C-H: [CH2]S(=O)(=O)C1CCC([N+](=O)[O-])C1 + [H] (hydrogen atom); 104.4